Calculated bonds broken and formed (gas phase, 298.15 K, bond dissociation enthalpies in kJ/mol, ±2 kJ/mol)

CN(C)CSCC(N)=O + chlorine, ClCl → NC(=O)Cl + CN(C)CSCCl: ΔH -90.6 kJ/mol
  broken: C-C in CN(C)CSCC(N)=O 340.2, Cl-Cl in chlorine, ClCl 242.0
  formed: C-Cl in NC(=O)Cl 353.2, C-Cl in CN(C)CSCCl 319.6

N#CCC(N)CN + water, O → N#CO + CC(N)CN: ΔH 89.1 kJ/mol
  broken: C-C in N#CCC(N)CN 511.5, O-H in water, O 496.4
  formed: C-O in N#CO 491.9, C-H in CC(N)CN 426.9

CCC1CC(CN)CO1 + hydrogen chloride, Cl → NCCl + CCC1CCCO1: ΔH 15.5 kJ/mol
  broken: C-C in CCC1CC(CN)CO1 336.4, Cl-H in hydrogen chloride, Cl 431.1
  formed: C-Cl in NCCl 342.8, C-H in CCC1CCCO1 409.2

CCNCC(N)=O + bromine, BrBr → hydrogen bromide, Br + NC(=O)CNCCBr: ΔH -46.6 kJ/mol
  broken: H-C in CCNCC(N)=O 425.8, Br-Br in bromine, BrBr 192.5
  formed: H-Br in hydrogen bromide, Br 364.7, C-Br in NC(=O)CNCCBr 300.2